**Computed torsional energies (gas phase, the rest relaxed at each angle, atoms numbered as in the SMILES, hydrogens last, machine-learned potential, ±0.004 eV)**

C[C@@H]1CC[C@@H](C(=O)O)C1=O:

C4-C5-C6-O7 angle (degrees)  energy (eV)
0                            0.017
30                           0.000
60                           0.023
90                           0.031
120                          0.069
150                          0.120
180                          0.116
210                          0.062
240                          0.041
270                          0.055
300                          0.074
330                          0.062

O=C=NCC(F)(F)F:

N3-C4-C5-F6 angle (degrees)  energy (eV)
0                            0.173
30                           0.083
60                           0.000
90                           0.079
120                          0.172
150                          0.082
180                          0.000
210                          0.082
240                          0.172
270                          0.079
300                          0.000
330                          0.083